Computed bond dissociation enthalpy by substituent (isolated molecules, 298.15 K, ±0.5 kcal/mol)

substituent: molecule, product, bond dissociation enthalpy (kcal/mol)
4-nitrophenyl: C=CC(O)OC(=O)Cc1ccc([N+](=O)[O-])cc1, C=CC(O)O[C]=O + [CH2]c1ccc([N+](=O)[O-])cc1, 80.2
formyl: C=CC(O)OC(=O)CC=O, C=CC(O)O[C]=O + [CH2]C=O, 84.8
acetamido: C=CC(O)OC(=O)CNC(C)=O, C=CC(O)O[C]=O + [CH2]NC(C)=O, 87.6
cyanomethyl: C=CC(O)OC(=O)CCC#N, C=CC(O)O[C]=O + [CH2]CC#N, 94.4
H: C=CC(O)OC(C)=O, C=CC(O)O[C]=O + [CH3], 95.0
aminomethyl: C=CC(O)OC(=O)CCN, C=CC(O)O[C]=O + [CH2]CN, 95.7

benzyl: O=C(CCc1ccccc1)NCF, O=C(CCc1ccccc1)N[CH]F + [H], 97.7
isopropyl: CC(C)CC(=O)NCF, CC(C)CC(=O)N[CH]F + [H], 97.8
cyclopropyl: O=C(CC1CC1)NCF, O=C(CC1CC1)N[CH]F + [H], 98.0
methyl: CCC(=O)NCF, CCC(=O)N[CH]F + [H], 98.1
aminomethyl: NCCC(=O)NCF, NCCC(=O)N[CH]F + [H], 98.3
amino: NCC(=O)NCF, NCC(=O)N[CH]F + [H], 98.4
carbamoyl: NC(=O)CC(=O)NCF, NC(=O)CC(=O)N[CH]F + [H], 98.6
formyl: O=CCC(=O)NCF, O=CCC(=O)N[CH]F + [H], 98.6
phenyl: O=C(Cc1ccccc1)NCF, O=C(Cc1ccccc1)N[CH]F + [H], 98.7
acetyl: CC(=O)CC(=O)NCF, CC(=O)CC(=O)N[CH]F + [H], 98.7
vinyl: C=CCC(=O)NCF, C=CCC(=O)N[CH]F + [H], 98.7
propynyl: CC#CCC(=O)NCF, CC#CCC(=O)N[CH]F + [H], 98.7
methoxy: COCC(=O)NCF, COCC(=O)N[CH]F + [H], 98.7
carboxy: O=C(O)CC(=O)NCF, O=C(O)CC(=O)N[CH]F + [H], 98.7
methoxycarbonyl: COC(=O)CC(=O)NCF, COC(=O)CC(=O)N[CH]F + [H], 98.7
dimethylamino: CN(C)CC(=O)NCF, CN(C)CC(=O)N[CH]F + [H], 98.7
mercapto: O=C(CS)NCF, O=C(CS)N[CH]F + [H], 98.8
ethynyl: C#CCC(=O)NCF, C#CCC(=O)N[CH]F + [H], 98.8
ethyl: CCCC(=O)NCF, CCCC(=O)N[CH]F + [H], 98.9
bromo: O=C(CBr)NCF, O=C(CBr)N[CH]F + [H], 98.9
chloro: O=C(CCl)NCF, O=C(CCl)N[CH]F + [H], 98.9
nitrosooxy: O=NOCC(=O)NCF, O=NOCC(=O)N[CH]F + [H], 98.9
H: CC(=O)NCF, CC(=O)N[CH]F + [H], 99.0
acetamido: CC(=O)NCC(=O)NCF, CC(=O)NCC(=O)N[CH]F + [H], 99.0
fluoro: O=C(CF)NCF, O=C(CF)N[CH]F + [H], 99.0
methylsulfonyloxy: CS(=O)(=O)OCC(=O)NCF, CS(=O)(=O)OCC(=O)N[CH]F + [H], 99.0
acetoxy: CC(=O)OCC(=O)NCF, CC(=O)OCC(=O)N[CH]F + [H], 99.0
hydroxy: O=C(CO)NCF, O=C(CO)N[CH]F + [H], 99.0
tert-butyl: CC(C)(C)CC(=O)NCF, CC(C)(C)CC(=O)N[CH]F + [H], 99.2
methylthio: CSCC(=O)NCF, CSCC(=O)N[CH]F + [H], 99.2
cyano: N#CCC(=O)NCF, N#CCC(=O)N[CH]F + [H], 99.3
trifluoromethyl: O=C(CC(F)(F)F)NCF, O=C(CC(F)(F)F)N[CH]F + [H], 99.3
nitro: O=C(C[N+](=O)[O-])NCF, O=C(C[N+](=O)[O-])N[CH]F + [H], 99.4
methylsulfonyl: CS(=O)(=O)CC(=O)NCF, CS(=O)(=O)CC(=O)N[CH]F + [H], 99.6
hydroxymethyl: O=C(CCO)NCF, O=C(CCO)N[CH]F + [H], 99.7
diazomethyl: [N-]=[N+]=CCC(=O)NCF, [N-]=[N+]=CCC(=O)N[CH]F + [H], 100.7

amino: NCCCC1CC1, NCC[CH]C1CC1 + [H], 96.3
4-fluorophenyl: Fc1ccc(CCCC2CC2)cc1, Fc1ccc(CC[CH]C2CC2)cc1 + [H], 96.4
acetamido: CC(=O)NCCCC1CC1, CC(=O)NCC[CH]C1CC1 + [H], 96.4
phenyl: c1ccc(CCCC2CC2)cc1, [CH](CCc1ccccc1)C1CC1 + [H], 96.5
fluoromethyl: FCCCCC1CC1, FCCC[CH]C1CC1 + [H], 96.7
benzyl: c1ccc(CCCCC2CC2)cc1, [CH](CCCc1ccccc1)C1CC1 + [H], 96.8
isopropyl: CC(C)CCCC1CC1, CC(C)CC[CH]C1CC1 + [H], 96.9
cyanomethyl: N#CCCCCC1CC1, N#CCCC[CH]C1CC1 + [H], 96.9
mercapto: SCCCC1CC1, SCC[CH]C1CC1 + [H], 96.9
acetyl: CC(=O)CCCC1CC1, CC(=O)CC[CH]C1CC1 + [H], 96.9
aminomethyl: NCCCCC1CC1, NCCC[CH]C1CC1 + [H], 96.9
methylthio: CSCCCC1CC1, CSCC[CH]C1CC1 + [H], 97.0
hydroxymethyl: OCCCCC1CC1, OCCC[CH]C1CC1 + [H], 97.1
vinyl: C=CCCCC1CC1, C=CCC[CH]C1CC1 + [H], 97.1
cyclopropyl: C(CC1CC1)CC1CC1, [CH](CCC1CC1)C1CC1 + [H], 97.1
methyl: CCCCC1CC1, CCC[CH]C1CC1 + [H], 97.1
ethyl: CCCCCC1CC1, CCCC[CH]C1CC1 + [H], 97.2
bromo: BrCCCC1CC1, BrCC[CH]C1CC1 + [H], 97.2
allyl: C=CCCCCC1CC1, C=CCCC[CH]C1CC1 + [H], 97.2
chloromethyl: ClCCCCC1CC1, ClCCC[CH]C1CC1 + [H], 97.2
4-chlorophenyl: Clc1ccc(CCCC2CC2)cc1, Clc1ccc(CC[CH]C2CC2)cc1 + [H], 97.2
carboxymethyl: O=C(O)CCCCC1CC1, O=C(O)CCC[CH]C1CC1 + [H], 97.2
hydroxy: OCCCC1CC1, OCC[CH]C1CC1 + [H], 97.2
nitro: O=[N+]([O-])CCCC1CC1, O=[N+]([O-])CC[CH]C1CC1 + [H], 97.2
carbamoyl: NC(=O)CCCC1CC1, NC(=O)CC[CH]C1CC1 + [H], 97.2
tert-butyl: CC(C)(C)CCCC1CC1, CC(C)(C)CC[CH]C1CC1 + [H], 97.2
H: CCCC1CC1, CC[CH]C1CC1 + [H], 97.2
formyl: O=CCCCC1CC1, O=CCC[CH]C1CC1 + [H], 97.2
fluoro: FCCCC1CC1, FCC[CH]C1CC1 + [H], 97.3
methylsulfonyl: CS(=O)(=O)CCCC1CC1, CS(=O)(=O)CC[CH]C1CC1 + [H], 97.3
acetoxy: CC(=O)OCCCC1CC1, CC(=O)OCC[CH]C1CC1 + [H], 97.3
carboxy: O=C(O)CCCC1CC1, O=C(O)CC[CH]C1CC1 + [H], 97.3
methylsulfinyl: CS(=O)CCCC1CC1, CS(=O)CC[CH]C1CC1 + [H], 97.3
methoxycarbonyl: COC(=O)CCCC1CC1, COC(=O)CC[CH]C1CC1 + [H], 97.3
trifluoromethyl: FC(F)(F)CCCC1CC1, FC(F)(F)CC[CH]C1CC1 + [H], 97.4
ethynyl: C#CCCCC1CC1, C#CCC[CH]C1CC1 + [H], 97.4
cyano: N#CCCCC1CC1, N#CCC[CH]C1CC1 + [H], 97.5
chloro: ClCCCC1CC1, ClCC[CH]C1CC1 + [H], 97.5
methoxy: COCCCC1CC1, COCC[CH]C1CC1 + [H], 97.6
dimethylamino: CN(C)CCCC1CC1, CN(C)CC[CH]C1CC1 + [H], 97.6